Calculated conformers (gas phase, atoms numbered as in the SMILES, hydrogens last, machine-learned potential, ±0.1 kcal/mol):

C[C@H]1C[C@H]2C[C@@](N)([N+](=O)[O-])[C@]2(Cl)[C@@H]1C(F)F:

conformer,shape,ΔE (kcal/mol)
1,C5-C6-N7-H26 64°; C5-C6-N8-O9 165°; C11-C13-C14-F15 69°,0.00
2,C5-C6-N7-H26 -170°; C5-C6-N8-O9 -20°; C11-C13-C14-F15 -61°,2.23
3,C5-C6-N7-H26 -39°; C5-C6-N8-O9 -15°; C11-C13-C14-F15 -57°,4.05
4,C5-C6-N7-H26 -47°; C5-C6-N8-O9 168°; C11-C13-C14-F15 -178°,4.16
5,C5-C6-N7-H26 -155°; C5-C6-N8-O9 166°; C11-C13-C14-F15 67°,4.67

CC(C)[C@]1(Cl)C[C@H](C)C[C@H]2C[C@@H](N)[C@@H]21:

conformer,shape,ΔE (kcal/mol)
1,C1-C2-C4-Cl5 72°; C11-C12-N13-H34 51°,0.00
2,C1-C2-C4-Cl5 -53°; C11-C12-N13-H34 178°,0.25
3,C1-C2-C4-Cl5 -54°; C11-C12-N13-H34 -79°,1.02
4,C1-C2-C4-Cl5 -49°; C11-C12-N13-H34 -82°; C2 on C4 axial; Cl5 on C4 equatorial; C8 on C7 axial; C11 on C10 equatorial; C12 on C14 equatorial,1.54
5,C1-C2-C4-Cl5 176°; C11-C12-N13-H34 178°,2.66